Calculated positions (Å), relaxed positions (Å), forces (eV/Å, ±0.009) and work on the way back, half of force times distance (eV), distorted molecules. Atoms in the order of the SMILES, hydrogens last

**F[C@@H]1C=C1[SiH3]**

Positions:
F1 1.52 -1.85 0.20
C2 1.32 -0.64 -0.47
C3 1.37 0.58 0.34
C4 0.17 0.15 0.00
Si5 -1.64 0.27 0.14
H6 1.63 -0.78 -1.50
H7 2.00 1.26 0.81
H8 -2.21 -0.89 0.83
H9 -1.99 1.54 0.83
H10 -2.20 0.35 -1.25

Relaxed positions:
F1 1.58 -1.86 0.22
C2 1.32 -0.66 -0.45
C3 1.39 0.57 0.31
C4 0.17 0.15 0.02
Si5 -1.66 0.30 0.13
H6 1.60 -0.78 -1.48
H7 2.01 1.30 0.80
H8 -2.19 -0.88 0.83
H9 -2.02 1.52 0.86
H10 -2.21 0.35 -1.24

Forces:
F1 0.16 -0.12 0.02
C2 0.19 -0.16 0.15
C3 -0.92 -1.52 -1.40
C4 0.22 0.32 0.34
Si5 -0.60 0.76 -0.62
H6 -0.06 0.23 0.15
H7 0.82 1.09 0.86
H8 0.01 -0.18 0.12
H9 0.06 -0.29 -0.01
H10 0.13 -0.13 0.41

Work:
F1 0.01
C2 0.00
C3 0.02
C4 0.00
Si5 0.02
H6 0.00
H7 0.02
H8 0.00
H9 0.00
H10 0.00

Sum of the work: 0.08 eV. Energy above the relaxed shape: 0.08 eV

**FC(F)(F)O[C@@H]1O[C@@H]1Cc1ccccc1**

Positions:
F1 0.93 -0.39 -4.40
C2 1.62 -0.33 -3.28
F3 2.53 0.63 -3.39
F4 2.29 -1.55 -3.24
O5 0.87 -0.12 -2.21
C6 -0.17 -1.05 -2.04
O7 -1.39 -0.66 -2.53
C8 -1.16 -0.64 -1.12
C9 -1.20 0.71 -0.40
C10 -0.61 0.57 0.97
C11 0.76 0.65 1.18
C12 1.33 0.42 2.43
C13 0.49 0.25 3.51
C14 -0.89 0.23 3.38
C15 -1.44 0.40 2.05
H16 0.09 -2.04 -2.19
H17 -1.72 -1.42 -0.58
H18 -2.22 1.08 -0.39
H19 -0.63 1.39 -1.03
H20 1.39 0.71 0.27
H21 2.36 0.44 2.57
H22 0.91 0.14 4.51
H23 -1.56 0.08 4.19
H24 -2.53 0.40 1.90

Relaxed positions:
F1 0.92 -0.37 -4.44
C2 1.64 -0.35 -3.32
F3 2.54 0.61 -3.41
F4 2.28 -1.52 -3.25
O5 0.89 -0.12 -2.23
C6 -0.16 -1.02 -2.03
O7 -1.41 -0.64 -2.54
C8 -1.21 -0.62 -1.11
C9 -1.20 0.72 -0.42
C10 -0.62 0.59 0.96
C11 0.76 0.61 1.15
C12 1.30 0.44 2.42
C13 0.47 0.25 3.52
C14 -0.91 0.22 3.34
C15 -1.45 0.39 2.07
H16 0.13 -2.05 -2.20
H17 -1.74 -1.41 -0.59
H18 -2.22 1.08 -0.37
H19 -0.62 1.42 -1.02
H20 1.41 0.76 0.30
H21 2.38 0.46 2.56
H22 0.89 0.12 4.50
H23 -1.57 0.08 4.18
H24 -2.52 0.38 1.93

Forces:
F1 -0.34 0.23 -0.35
C2 1.59 -1.21 -0.91
F3 -0.41 -0.41 0.23
F4 -0.58 1.34 0.35
O5 0.13 -0.09 0.33
C6 0.94 1.45 0.09
O7 -0.81 0.38 -0.83
C8 -2.03 0.10 2.03
C9 1.00 -0.71 -1.07
C10 -0.58 0.66 -0.02
C11 1.27 -0.93 -0.71
C12 -1.40 0.64 -1.18
C13 -0.57 -0.23 1.37
C14 -0.29 0.33 -2.70
C15 -0.27 -0.43 2.23
H16 0.75 -1.72 -0.31
H17 0.30 0.22 -0.17
H18 -0.41 -0.02 0.21
H19 0.12 0.28 0.13
H20 -0.22 0.23 0.71
H21 1.35 -0.01 0.08
H22 0.02 -0.06 -0.17
H23 -0.21 -0.02 0.53
H24 0.64 -0.04 0.14

Work:
F1 0.01
C2 0.05
F3 0.00
F4 0.02
O5 0.00
C6 0.03
O7 0.02
C8 0.06
C9 0.01
C10 0.01
C11 0.03
C12 0.03
C13 0.01
C14 0.06
C15 0.03
H16 0.03
H17 0.00
H18 0.00
H19 0.01
H20 0.01
H21 0.01
H22 0.00
H23 0.00
H24 0.01

Sum of the work: 0.42 eV. Energy above the relaxed shape: 0.41 eV

**c1csc([SiH2]OCc2ccncc2)c1**

Positions:
C1 2.14 0.56 -1.50
C2 1.71 -0.28 -2.49
S3 1.13 -1.75 -1.84
C4 1.44 -1.27 -0.22
Si5 0.87 -2.29 1.21
O6 -0.48 -1.66 1.89
C7 -1.57 -1.24 1.09
C8 -1.40 0.18 0.61
C9 -1.60 0.53 -0.71
C10 -1.40 1.86 -1.10
N11 -1.01 2.82 -0.26
C12 -0.83 2.47 1.02
C13 -1.00 1.18 1.50
C14 1.98 0.00 -0.21
H15 2.54 1.55 -1.69
H16 1.72 -0.12 -3.55
H17 0.59 -3.64 0.67
H18 1.97 -2.34 2.39
H19 -1.71 -1.90 0.23
H20 -2.47 -1.32 1.71
H21 -1.89 -0.20 -1.45
H22 -1.54 2.15 -2.13
H23 -0.52 3.26 1.69
H24 -0.82 0.95 2.54
H25 2.25 0.52 0.70

Relaxed positions:
C1 2.14 0.56 -1.50
C2 1.71 -0.28 -2.49
S3 1.13 -1.75 -1.84
C4 1.44 -1.27 -0.22
Si5 0.87 -2.29 1.21
O6 -0.48 -1.66 1.89
C7 -1.57 -1.24 1.09
C8 -1.40 0.18 0.61
C9 -1.60 0.53 -0.71
C10 -1.40 1.86 -1.10
N11 -1.01 2.82 -0.26
C12 -0.83 2.47 1.02
C13 -1.00 1.18 1.50
C14 1.98 0.00 -0.21
H15 2.54 1.55 -1.69
H16 1.72 -0.12 -3.55
H17 0.59 -3.64 0.67
H18 1.87 -2.33 2.29
H19 -1.71 -1.90 0.23
H20 -2.47 -1.32 1.71
H21 -1.89 -0.20 -1.45
H22 -1.54 2.15 -2.13
H23 -0.52 3.26 1.69
H24 -0.82 0.95 2.54
H25 2.25 0.52 0.70

Forces:
C1 0.00 0.00 -0.03
C2 0.00 -0.01 0.05
S3 0.00 -0.01 -0.01
C4 0.02 0.02 0.03
Si5 1.26 -0.03 1.35
O6 0.07 -0.04 0.04
C7 0.00 -0.01 -0.04
C8 0.02 0.03 0.02
C9 0.00 0.01 -0.02
C10 0.00 0.01 0.02
N11 -0.01 -0.02 -0.04
C12 0.01 0.01 0.03
C13 -0.01 -0.03 0.02
C14 0.00 0.01 0.04
H15 0.00 -0.01 0.01
H16 0.00 0.00 -0.02
H17 0.03 0.02 0.05
H18 -1.36 0.06 -1.47
H19 -0.01 0.01 0.00
H20 0.00 0.00 0.01
H21 0.00 0.00 0.01
H22 0.00 0.00 0.00
H23 0.00 0.00 0.00
H24 0.00 0.01 -0.02
H25 0.00 -0.01 -0.02

Work:
C1 0.00
C2 0.00
S3 0.00
C4 0.00
Si5 0.00
O6 0.00
C7 0.00
C8 0.00
C9 0.00
C10 0.00
N11 0.00
C12 0.00
C13 0.00
C14 0.00
H15 0.00
H16 0.00
H17 0.00
H18 0.14
H19 0.00
H20 0.00
H21 0.00
H22 0.00
H23 0.00
H24 0.00
H25 0.00

Sum of the work: 0.14 eV. Energy above the relaxed shape: 0.16 eV

**COC(=O)CSSCc1ccc(N)cc1**

Positions:
C1 -0.39 3.85 2.24
O2 -0.90 2.53 2.24
C3 -0.16 1.70 1.40
O4 0.81 2.06 0.73
C5 -0.69 0.36 1.51
S6 -2.42 0.22 1.04
S7 -2.47 1.11 -0.75
C8 -1.96 -0.22 -1.93
C9 -0.66 -0.86 -1.63
C10 -0.73 -2.21 -0.95
C11 0.47 -2.76 -0.53
C12 1.61 -2.11 -0.75
N13 2.92 -2.69 -0.34
C14 1.70 -0.81 -1.34
C15 0.59 -0.32 -1.74
H16 -0.48 4.25 1.15
H17 0.66 3.94 2.48
H18 -0.95 4.52 2.88
H19 -0.79 -0.06 2.61
H20 -0.13 -0.41 1.06
H21 -2.81 -0.89 -2.00
H22 -1.85 0.34 -2.90
H23 -1.71 -2.73 -0.85
H24 0.42 -3.80 -0.05
H25 2.72 -3.46 0.34
H26 3.64 -2.10 -0.24
H27 2.67 -0.31 -1.55
H28 0.57 0.71 -2.10

Relaxed positions:
C1 -0.36 3.91 2.17
O2 -0.83 2.56 2.26
C3 -0.16 1.70 1.48
O4 0.77 2.00 0.79
C5 -0.73 0.31 1.58
S6 -2.45 0.19 1.02
S7 -2.43 1.12 -0.78
C8 -1.96 -0.21 -1.95
C9 -0.69 -0.89 -1.59
C10 -0.70 -2.16 -1.00
C11 0.48 -2.77 -0.58
C12 1.70 -2.12 -0.74
N13 2.90 -2.75 -0.38
C14 1.72 -0.85 -1.33
C15 0.54 -0.25 -1.75
H16 -0.50 4.29 1.16
H17 0.69 3.97 2.44
H18 -0.97 4.47 2.88
H19 -0.77 0.00 2.63
H20 -0.09 -0.37 1.02
H21 -2.79 -0.92 -2.00
H22 -1.89 0.31 -2.90
H23 -1.64 -2.67 -0.85
H24 0.45 -3.75 -0.13
H25 2.80 -3.44 0.35
H26 3.66 -2.12 -0.19
H27 2.66 -0.34 -1.46
H28 0.58 0.74 -2.17

Forces:
C1 -0.14 1.43 -2.89
O2 1.43 -0.61 -0.65
C3 1.61 2.61 0.08
O4 -2.29 -0.78 1.52
C5 -1.53 -2.33 2.84
S6 -0.37 -0.23 0.04
S7 0.14 0.20 -0.52
C8 0.08 1.26 -1.29
C9 -1.65 -5.02 2.68
C10 -0.52 2.93 -1.80
C11 -2.51 -2.97 0.85
C12 6.49 1.39 0.45
N13 -6.72 -3.76 -0.44
C14 4.55 -3.84 1.71
C15 -4.92 4.93 -2.38
H16 0.14 -0.39 1.81
H17 0.31 -0.43 0.25
H18 -0.45 -0.39 0.27
H19 0.41 1.37 -1.62
H20 0.97 -0.49 -1.15
H21 0.44 -0.15 -0.05
H22 -0.40 -0.38 0.76
H23 0.92 0.55 -0.02
H24 0.42 1.66 -0.63
H25 1.20 1.52 -0.92
H26 2.90 2.39 0.90
H27 -0.74 -0.50 0.51
H28 0.24 0.02 -0.32

Work:
C1 0.14
O2 0.03
C3 0.00
O4 0.11
C5 0.19
S6 0.01
S7 0.01
C8 0.02
C9 0.15
C10 0.11
C11 -0.02
C12 0.29
N13 0.19
C14 0.13
C15 0.31
H16 0.00
H17 -0.01
H18 0.01
H19 0.03
H20 0.03
H21 0.01
H22 0.01
H23 0.05
H24 0.07
H25 0.06
H26 0.03
H27 0.03
H28 0.01

Sum of the work: 2.03 eV. Energy above the relaxed shape: 2.06 eV

**COC/N=C(/CCF)OC**

Positions:
C1 -1.11 -1.57 -2.85
O2 -1.99 -1.35 -1.78
C3 -1.36 -1.23 -0.53
N4 -0.54 -0.09 -0.47
C5 0.05 0.16 0.60
C6 0.98 1.40 0.72
C7 1.06 2.16 -0.57
F8 1.86 3.24 -0.36
O9 -0.12 -0.63 1.71
C10 0.52 -0.30 2.93
H11 -0.51 -2.50 -2.69
H12 -1.68 -1.69 -3.70
H13 -0.39 -0.72 -2.97
H14 -2.14 -1.19 0.19
H15 -0.76 -2.16 -0.33
H16 1.96 1.03 1.01
H17 0.60 2.04 1.55
H18 0.07 2.53 -0.86
H19 1.41 1.52 -1.36
H20 0.20 0.66 3.29
H21 1.64 -0.31 2.79
H22 0.28 -1.07 3.63

Relaxed positions:
C1 -1.10 -1.56 -2.83
O2 -2.01 -1.35 -1.77
C3 -1.37 -1.25 -0.53
N4 -0.52 -0.08 -0.48
C5 0.07 0.18 0.61
C6 0.97 1.37 0.73
C7 1.03 2.16 -0.56
F8 1.88 3.24 -0.36
O9 -0.10 -0.63 1.69
C10 0.55 -0.31 2.91
H11 -0.52 -2.47 -2.65
H12 -1.69 -1.68 -3.73
H13 -0.42 -0.72 -2.94
H14 -2.16 -1.19 0.22
H15 -0.77 -2.15 -0.34
H16 1.98 1.06 1.01
H17 0.61 2.03 1.53
H18 0.05 2.54 -0.84
H19 1.42 1.56 -1.37
H20 0.21 0.65 3.30
H21 1.63 -0.30 2.80
H22 0.27 -1.10 3.60

Forces:
C1 2.71 0.31 2.05
O2 -0.39 0.11 0.46
C3 0.28 -1.57 -1.19
N4 0.10 0.29 -0.98
C5 1.54 1.81 1.35
C6 -1.31 -1.35 0.96
C7 -1.52 -0.44 0.14
F8 0.94 0.82 -0.16
O9 -0.36 -0.24 -0.39
C10 1.73 -0.18 -0.61
H11 -0.34 0.54 -0.07
H12 -1.31 -0.14 -1.95
H13 -0.70 -0.73 -0.02
H14 -0.84 0.04 0.69
H15 -0.24 0.54 -0.10
H16 0.21 0.16 0.03
H17 0.34 -0.26 -0.62
H18 0.15 -0.12 0.05
H19 0.45 0.04 -0.30
H20 -0.17 0.47 0.25
H21 -0.96 0.15 0.22
H22 -0.29 -0.25 0.19

Work:
C1 0.04
O2 0.01
C3 0.01
N4 0.01
C5 0.04
C6 0.03
C7 0.02
F8 0.01
O9 0.00
C10 0.03
H11 0.01
H12 0.04
H13 0.01
H14 0.02
H15 0.00
H16 0.00
H17 0.01
H18 0.00
H19 0.00
H20 0.00
H21 0.01
H22 0.00

Sum of the work: 0.30 eV. Energy above the relaxed shape: 0.32 eV